**Bond strengths of CC(C)(C)C#CCN(CO)c1nnno1 (calculated, gas phase, 298.15 K, some bonds left out, from a machine-learned potential, ±0.6 kcal/mol)**

bond: radicals formed | bond dissociation enthalpy (kcal/mol)
C-N: [CH2]C#CC(C)(C)C + OC[N]c1nnno1 | 73.1
C-C: methyl radical, [CH3] + C[C](C)C#CCN(CO)c1nnno1 | 76.9
C-H: CC(C)(C)C#C[CH]N(CO)c1nnno1 + hydrogen atom, [H] | 83.1
C-N: CC(C)(C)C#CC[N]c1nnno1 + [CH2]O | 87.1
C-O: [CH2]N(CC#CC(C)(C)C)c1nnno1 + hydroxyl radical, [OH] | 93.1
C-H: CC(C)(C)C#CCN([CH]O)c1nnno1 + hydrogen atom, [H] | 94.9
C-H: [CH2]C(C)(C)C#CCN(CO)c1nnno1 + hydrogen atom, [H] | 103.3
O-H: CC(C)(C)C#CCN(C[O])c1nnno1 + hydrogen atom, [H] | 107.2
C-C: [C]#CC(C)(C)C + [CH2]N(CO)c1nnno1 | 116.4
C-C: tert-butyl radical, C[C](C)C + [C]#CCN(CO)c1nnno1 | 123.5